## Enthalpies of isomers, calculated (gas phase, 298.15 K)

### C8H12O3 (±0.9 kJ/mol)

isomer	ΔH relative to the lowest isomer listed (kJ/mol)
O=C(O)C/C=C(/CO)C1CC1	5.8
O=C(O)C/C=C(\CO)C1CC1	0.0

### C4H5F2N (±0.7 kJ/mol)

isomer	ΔH relative to the lowest isomer listed (kJ/mol)
F/C=C\C=N/CF	24.7
F/C=C/C=N\CF	22.8
F/C=C\C=N\CF	1.4
F/C=C/C=N/CF	0.0

### C10H12OS (±2 kJ/mol)

isomer	ΔH relative to the lowest isomer listed (kJ/mol)
C#CC[C@@H](C=C)S/C=C/C(C)=O	254.0
COCCC=C=Cc1cccs1	192.5
C=CCO[C@@H](C=C)c1cccs1	159.8
O[C@@H](/C=C/C1CC1)c1cccs1	143.3
C=C[C@@H](c1ccccc1)[S@](C)=O	92.5
CSc1cccc(C[C@@H]2CO2)c1	88.3
C=CCOc1cccc(SC)c1	76.7
CSC/C=C\Oc1ccccc1	64.7
COCCC(=S)c1ccccc1	64.3
CCC(=S)c1ccc(OC)cc1	41.6
CC/C=C/C(=O)Cc1cccs1	40.2
COC(=S)Cc1ccc(C)cc1	0.0

### C17H22N2O4S (±1.4 kJ/mol)

isomer	ΔH relative to the lowest isomer listed (kJ/mol)
O=C(Oc1ccccc1S[C@@H]1CCOC1)[C@@H]1C[C@H]2NC[C@@H](O)[C@@H]2N1	68.3
O=C(Oc1ccccc1S[C@@H]1CCOC1)[C@@H]1C[C@@H]2NC[C@@H](O)[C@H]2N1	65.9
O=C(Oc1ccccc1S[C@@H]1CCOC1)[C@@H]1C[C@H]2NC[C@H](O)[C@@H]2N1	65.3
O=C(Oc1ccccc1S[C@@H]1CCOC1)[C@@H]1C[C@H]2NC[C@@H](O)[C@H]2N1	0.0

### C13H23N6O2P (±1.3 kJ/mol)

isomer	ΔH relative to the lowest isomer listed (kJ/mol)
C[C@@H]1C[C@@H]2CN[C@H](P(C)C)N[C@@H]2[C@@H](C(=O)Nc2nnno2)C1	9.1
C[C@@H]1C[C@H]2CN[C@@H](P(C)C)N[C@@H]2[C@@H](C(=O)Nc2nnno2)C1	8.4
C[C@@H]1C[C@@H]2CN[C@@H](P(C)C)N[C@@H]2[C@H](C(=O)Nc2nnno2)C1	2.7
C[C@@H]1C[C@@H]2CN[C@@H](P(C)C)N[C@H]2[C@@H](C(=O)Nc2nnno2)C1	0.0

### C8H12N2O (±0.9 kJ/mol)

isomer	ΔH relative to the lowest isomer listed (kJ/mol)
[N-]=[N+]=C[C@@H]1CCC[C@H](C=O)C1	0.2
[N-]=[N+]=C[C@@H]1CCC[C@@H](C=O)C1	0.0

### C11H13NO3 (±3 kJ/mol)

isomer	ΔH relative to the lowest isomer listed (kJ/mol)
CC(=O)O/C(CCc1ccccc1)=N\O	191.6
COC(=O)C/C(O)=C/c1ccc(N)cc1	79.1
CC(=O)OCC(=O)Nc1cccc(C)c1	0.0

### C7H10F2O2 (±2 kJ/mol)

isomer	ΔH relative to the lowest isomer listed (kJ/mol)
C#CCC(OC)(OC)C(F)F	95.8
CC#C[C@@H](O)[C@H](O)CC(F)F	0.0